**Bonds broken and formed (computed, isolated molecules, 298.15 K, bond dissociation enthalpies in kcal/mol, machine-learned potential, ±0.5 kcal/mol)**

FC1CCCC(Br)O1 + CCl (chloromethane) -> C (methane) + FC1CC(Cl)CC(Br)O1
Broken: H-C in FC1CCCC(Br)O1 99.8, C-Cl in CCl (chloromethane) 83.6
Formed: H-C in C (methane) 104.7, C-Cl in FC1CC(Cl)CC(Br)O1 83.9
ΔH = 183.4 - 188.6 = -5.2 kcal/mol

FC1CCCC(c2ccccc2)O1 + CCl (chloromethane) -> C (methane) + FC1CC(Cl)CC(c2ccccc2)O1
Broken: H-C in FC1CCCC(c2ccccc2)O1 99.6, C-Cl in CCl (chloromethane) 83.6
Formed: H-C in C (methane) 104.7, C-Cl in FC1CC(Cl)CC(c2ccccc2)O1 84.1
ΔH = 183.2 - 188.8 = -5.6 kcal/mol

N#CC1CCCC(Br)O1 + Br (hydrogen bromide) -> BrC1CCCC(Br)O1 + C#N (hydrogen cyanide)
Broken: C-C in N#CC1CCCC(Br)O1 114.5, Br-H in Br (hydrogen bromide) 87.2
Formed: C-Br in BrC1CCCC(Br)O1 67.9, C-H in C#N (hydrogen cyanide) 126.3
ΔH = 201.7 - 194.2 = 7.5 kcal/mol

N#CC1CCCC(C(=O)O)O1 + [H][H] (hydrogen) -> N#CC1CCCCO1 + O=CO (formic acid)
Broken: C-C in N#CC1CCCC(C(=O)O)O1 88.3, H-H in [H][H] (hydrogen) 104.1
Formed: C-H in N#CC1CCCCO1 97.9, C-H in O=CO (formic acid) 98.4
ΔH = 192.4 - 196.3 = -3.9 kcal/mol

N#CC1CCCC(C(N)=O)O1 + OO (hydrogen peroxide) -> NO (hydroxylamine) + N#CC1CCCC(C(=O)O)O1
Broken: N-C in N#CC1CCCC(C(N)=O)O1 103.1, O-O in OO (hydrogen peroxide) 50.1
Formed: N-O in NO (hydroxylamine) 63.6, C-O in N#CC1CCCC(C(=O)O)O1 109.6
ΔH = 153.2 - 173.2 = -20.0 kcal/mol